Conformers of O=C(Nc1cc2c(nn1)CCCCS2)[C@]12CCCC[C@@H]1NCCC2, computed (isolated molecules, atoms numbered as in the SMILES, hydrogens last, ±0.4 kJ/mol)

conformer	shape	ΔE (kJ/mol)
1	O1-C2-N3-C4 2°; C2-N3-C4-C5 0°; O1-C2-C15-C16 -35°; C2 on C15 axial; C24 on C15 equatorial; N21 on C20 equatorial; C2 on C15 axial; C16 on C15 equatorial; C19 on C20 equatorial; hydrogen bond N3-H···N21 1.90 Å	0.00
2	O1-C2-N3-C4 0°; C2-N3-C4-C5 1°; O1-C2-C15-C16 -35°; C2 on C15 axial; C24 on C15 equatorial; N21 on C20 equatorial; C2 on C15 axial; C16 on C15 equatorial; C19 on C20 equatorial; hydrogen bond N3-H···N21 1.90 Å	0.02